Conformers of C#Cc1ccccc1OCN (computed, isolated molecules, atoms numbered as in the SMILES, hydrogens last, ±0.4 kJ/mol)

conformer	shape	ΔE (kJ/mol)
1	C7-C8-O9-C10 1°; C8-O9-C10-N11 180°; O9-C10-N11-H19 60°	0.00
2	C7-C8-O9-C10 -8°; C8-O9-C10-N11 -72°; O9-C10-N11-H19 63°	1.24
3	C7-C8-O9-C10 73°; C8-O9-C10-N11 65°; O9-C10-N11-H19 52°	3.87
4	C7-C8-O9-C10 127°; C8-O9-C10-N11 -127°; O9-C10-N11-H19 60°	9.41